# Proton affinity by substituent, calculated (gas phase, 298.15 K, ±0.6 kcal/mol)

| substituent | molecule | product | proton affinity (kcal/mol) |
| --- | --- | --- | --- |
| carboxy | N#CC(N)(Cc1ccc(N)cc1)C(=O)O | [NH+]#CC(N)(Cc1ccc(N)cc1)C(=O)O | 195.1 |
| propynyl | CC#CC(N)(C#N)Cc1ccc(N)cc1 | CC#CC(N)(C#[NH+])Cc1ccc(N)cc1 | 199.3 |
| formyl | N#CC(N)(C=O)Cc1ccc(N)cc1 | [NH+]#CC(N)(C=O)Cc1ccc(N)cc1 | 195.1 |
| H | N#CC(N)Cc1ccc(N)cc1 | [NH+]#CC(N)Cc1ccc(N)cc1 | 196.4 |
| fluoro | N#CC(N)(F)Cc1ccc(N)cc1 | [NH+]#CC(N)(F)Cc1ccc(N)cc1 | 189.4 |
| methoxymethyl | COCC(N)(C#N)Cc1ccc(N)cc1 | COCC(N)(C#[NH+])Cc1ccc(N)cc1 | 201.9 |